Acidities (computed, gas phase, 298.15 K, machine-learned potential, ±1.9 kJ/mol)

CC(=S)C(N)=O:

ion formed        atom  deprotonation enthalpy (kJ/mol)
CC(=S)C([NH-])=O  N     1478.3

CSCCC(C)C#N:

ion formed      atom  deprotonation enthalpy (kJ/mol)
CSCC[C-](C)C#N  C     1558.3

NCOc1nn[nH]n1:

ion formed     atom  deprotonation enthalpy (kJ/mol)
NCOc1nn[n-]n1  N     1377.5

CC1COC(CN)C1:

ion formed        atom  deprotonation enthalpy (kJ/mol)
CC1COC(C[NH-])C1  N     1648.6